Conformers, calculated (gas phase, atoms numbered as in the SMILES, hydrogens last, machine-learned potential, ±0.4 kJ/mol):

CC(=O)C/N=C\CC(C)C:

conformer	shape	ΔE (kJ/mol)
1	C1-C2-C4-N5 -55°; C2-C4-N5-C6 -86°; N5-C6-C7-C8 127°; C6-C7-C8-C9 -64°	0.0
2	C1-C2-C4-N5 159°; C2-C4-N5-C6 74°; N5-C6-C7-C8 125°; C6-C7-C8-C9 -64°	0.5
3	C1-C2-C4-N5 23°; C2-C4-N5-C6 171°; N5-C6-C7-C8 -114°; C6-C7-C8-C9 65°	0.7
4	C1-C2-C4-N5 24°; C2-C4-N5-C6 177°; N5-C6-C7-C8 115°; C6-C7-C8-C9 -65°	0.9
5	C1-C2-C4-N5 57°; C2-C4-N5-C6 87°; N5-C6-C7-C8 112°; C6-C7-C8-C9 -67°	2.1

CC(=O)C/N=C/CC(F)(F)F:

conformer	shape	ΔE (kJ/mol)
1	C1-C2-C4-N5 26°; C2-C4-N5-C6 125°; N5-C6-C7-C8 124°; C6-C7-C8-F9 -61°	0.0
2	C1-C2-C4-N5 -32°; C2-C4-N5-C6 -128°; N5-C6-C7-C8 123°; C6-C7-C8-F9 -61°	0.3
3	C1-C2-C4-N5 -155°; C2-C4-N5-C6 -80°; N5-C6-C7-C8 125°; C6-C7-C8-F9 59°	2.0
4	C1-C2-C4-N5 154°; C2-C4-N5-C6 84°; N5-C6-C7-C8 131°; C6-C7-C8-F9 178°	5.9

CC(=O)C/N=C\CC(F)(F)F:

conformer	shape	ΔE (kJ/mol)
1	C1-C2-C4-N5 -156°; C2-C4-N5-C6 -73°; N5-C6-C7-C8 -133°; C6-C7-C8-F9 -59°	0.0
2	C1-C2-C4-N5 156°; C2-C4-N5-C6 74°; N5-C6-C7-C8 119°; C6-C7-C8-F9 58°	0.3
3	C1-C2-C4-N5 81°; C2-C4-N5-C6 85°; N5-C6-C7-C8 132°; C6-C7-C8-F9 -62°	4.7
4	C1-C2-C4-N5 67°; C2-C4-N5-C6 83°; N5-C6-C7-C8 -136°; C6-C7-C8-F9 179°	4.9

CC(=O)C/N=C/CC(N)=O:

conformer	shape	ΔE (kJ/mol)
1	C1-C2-C4-N5 -160°; C2-C4-N5-C6 -95°; N5-C6-C7-C8 -101°; C6-C7-C8-N9 28°; C7-C8-N9-H19 177°; hydrogen bond N9-H···O3 2.10 Å	0.0
2	C1-C2-C4-N5 158°; C2-C4-N5-C6 83°; N5-C6-C7-C8 -12°; C6-C7-C8-N9 24°; C7-C8-N9-H19 -17°; hydrogen bond N9-H···N5 1.99 Å	10.1

CC(=O)C/N=C/CC1CC1:

conformer	shape	ΔE (kJ/mol)
1	C1-C2-C4-N5 30°; C2-C4-N5-C6 127°; N5-C6-C7-C8 -120°; C6-C7-C8-C9 -82°	0.0
2	C1-C2-C4-N5 25°; C2-C4-N5-C6 124°; N5-C6-C7-C8 115°; C6-C7-C8-C9 -80°	0.2
3	C1-C2-C4-N5 30°; C2-C4-N5-C6 127°; N5-C6-C7-C8 -117°; C6-C7-C8-C9 150°	0.6
4	C1-C2-C4-N5 -33°; C2-C4-N5-C6 -126°; N5-C6-C7-C8 -7°; C6-C7-C8-C9 -156°	0.8
5	C1-C2-C4-N5 33°; C2-C4-N5-C6 128°; N5-C6-C7-C8 -3°; C6-C7-C8-C9 -159°	1.9

CC(=O)C/N=C\CC1CC1:

conformer	shape	ΔE (kJ/mol)
1	C1-C2-C4-N5 64°; C2-C4-N5-C6 88°; N5-C6-C7-C8 -128°; C6-C7-C8-C9 155°	0.0
2	C1-C2-C4-N5 -157°; C2-C4-N5-C6 -80°; N5-C6-C7-C8 146°; C6-C7-C8-C9 -150°	0.4
3	C1-C2-C4-N5 -24°; C2-C4-N5-C6 -157°; N5-C6-C7-C8 142°; C6-C7-C8-C9 79°	2.0
4	C1-C2-C4-N5 25°; C2-C4-N5-C6 160°; N5-C6-C7-C8 -121°; C6-C7-C8-C9 84°	2.6